Computed vibrations of C1C[C@H]2CCO[C@H]3CC[C@]23C1, C10H16O (isolated molecules, harmonic)

Frequencies (harmonic, cm-1): 85, 185, 198, 231, 258, 340, 374, 396, 453, 489, 538, 642, 646, 692, 736, 788, 812, 832, 866, 882, 895, 909, 938, 978, 995, 1004, 1018, 1048, 1067, 1078, 1118, 1138, 1149, 1180, 1181, 1198, 1225, 1241, 1243, 1260, 1270, 1277, 1283, 1301, 1313, 1330, 1335, 1353, 1378, 1384, 1401, 1451, 1482, 1488, 1494, 1504, 1509, 1514, 1527, 2940, 2987, 3039, 3040, 3053, 3059, 3064, 3069, 3082, 3083, 3085, 3099, 3112, 3117, 3128, 3145
Zero-point energy: 646 kJ/mol
Entropy at 298.15 K (vibrations below 60 cm^-1 counted as 60): 383.5 J/(mol K)
Rotational constants (GHz): 1.561, 1.271, 0.891